**Geometry, calculated (isolated molecules, Å, at the energy minimum)**

18
C5H8F2O2S
O -1.087 -3.121 1.142
H -0.527 2.294 1.020
C 0.055 0.611 -0.220
F -0.481 4.194 -0.783
O 0.341 0.181 -1.312
C 0.168 3.005 -0.864
H -0.740 -2.244 -0.712
S 0.286 -0.287 1.283
H -1.528 -2.329 1.461
H -1.593 1.935 -0.350
H 0.226 -3.658 -0.281
H 0.256 2.723 -1.910
F 1.419 3.195 -0.369
H 1.602 -1.588 -0.203
C 0.912 -1.839 0.601
H 1.453 -2.319 1.415
C -0.554 1.982 -0.023
C -0.207 -2.736 0.104

Structure: O=C(CC(F)F)SCCO

30
C12H15BrO2
C 0.255 1.121 -2.217
C -0.128 -0.147 2.521
H 1.396 2.503 -3.390
C 0.691 2.523 -2.563
H -2.072 1.335 0.808
C 1.221 -0.288 2.825
C 0.015 -1.997 1.000
Br 2.631 -0.147 -3.170
H -0.264 0.641 -3.045
H -0.707 0.631 3.002
H -0.170 3.122 -2.850
C -1.535 0.234 -0.937
H -3.410 0.503 -0.000
C 1.973 -1.286 2.212
C 1.379 0.224 -1.734
C -2.367 0.417 0.305
H 1.943 0.695 -0.933
H 1.684 0.377 3.541
C -2.190 -0.797 1.226
H -2.798 -0.647 2.119
O -1.615 -0.717 -1.674
H 3.022 -1.397 2.448
C -0.747 -0.998 1.604
H 1.170 2.990 -1.703
H -0.454 -2.657 0.281
C 1.366 -2.142 1.301
H 1.943 -2.922 0.823
H 0.997 -0.737 -1.410
H -2.563 -1.683 0.715
O -0.665 1.247 -1.108

Structure: C[C@@H](CBr)OC(=O)CCc1ccccc1

24
C9H13NO
C 0.781 1.544 -0.719
C 2.380 3.254 1.802
H -0.401 0.721 -2.312
H 0.850 0.328 2.415
H 3.002 3.982 2.258
C 0.853 0.218 1.333
H -0.235 -1.619 1.289
C -0.330 -0.616 0.872
H 0.733 2.576 -1.059
N 0.787 1.556 0.746
H -1.333 1.246 -0.922
H 1.791 -0.277 1.045
C -1.652 -2.916 -0.676
H 1.717 1.108 -1.096
H -2.360 -3.457 -1.296
H 0.510 -1.181 -1.009
C -1.576 -1.481 -1.138
C -0.410 0.750 -1.223
H -0.674 -3.395 -0.710
C -0.392 -0.662 -0.659
O -2.429 -1.006 -1.855
H -1.252 -0.176 1.258
C 1.636 2.448 1.298
H -1.995 -2.946 0.358

Structure: C#CN1CCC(C(C)=O)CC1